Computed reaction enthalpies from bond strengths (isolated molecules, 298.15 K, bond dissociation enthalpies in kJ/mol, ±2 kJ/mol)

N#Cc1cncc(CO)c1 + hydrogen ([H][H]) → 3-hydroxymethylpyridine (OCc1cccnc1) + hydrogen cyanide (C#N): ΔH -11.7 kJ/mol
  broken: C-C in N#Cc1cncc(CO)c1 554.3, H-H in hydrogen ([H][H]) 435.4
  formed: C-H in 3-hydroxymethylpyridine (OCc1cccnc1) 473.1, C-H in hydrogen cyanide (C#N) 528.3